# Calculated conformers of O[C@H]([C@@H]1CO1)[C@@H](O)CF (gas phase, atoms numbered as in the SMILES, hydrogens last, ±0.1 kcal/mol)

conformer,shape,relative energy (kcal/mol)
1,H10-O1-C2-C3 37°; O1-C2-C3-C4 34°; O1-C2-C6-O7 -176°; C2-C6-O7-H16 170°; C2-C6-C8-F9 -175°; hydrogen bond O1-H···O5 2.11 Å,0.00
2,H10-O1-C2-C3 35°; O1-C2-C3-C4 35°; O1-C2-C6-O7 -180°; C2-C6-O7-H16 80°; C2-C6-C8-F9 -68°; hydrogen bond O1-H···O5 2.09 Å,0.23
3,H10-O1-C2-C3 62°; O1-C2-C3-C4 25°; O1-C2-C6-O7 -56°; C2-C6-O7-H16 45°; C2-C6-C8-F9 -60°; hydrogen bond O7-H···O1 2.29 Å,0.70
4,H10-O1-C2-C3 -52°; O1-C2-C3-C4 136°; O1-C2-C6-O7 -178°; C2-C6-O7-H16 171°; C2-C6-C8-F9 -176°,1.06
5,H10-O1-C2-C3 -52°; O1-C2-C3-C4 136°; O1-C2-C6-O7 57°; C2-C6-O7-H16 -50°; C2-C6-C8-F9 57°,1.15